# Conformers, computed (gas phase, atoms numbered as in the SMILES, hydrogens last, ±0.4 kJ/mol)

## C=CC[C@H](C=O)/C=C/c1ccc(C)cc1

| conformer | shape | energy above the lowest (kJ/mol) |
| --- | --- | --- |
| 1 | C1-C2-C3-C4 118°; C2-C3-C4-C5 -175°; C3-C4-C5-O6 -9°; C3-C4-C7-C8 -126°; C7-C8-C9-C10 -168° | 0.0 |
| 2 | C1-C2-C3-C4 115°; C2-C3-C4-C5 68°; C3-C4-C5-O6 3°; C3-C4-C7-C8 -129°; C7-C8-C9-C10 -3° | 0.9 |
| 3 | C1-C2-C3-C4 -123°; C2-C3-C4-C5 -177°; C3-C4-C5-O6 -4°; C3-C4-C7-C8 -136°; C7-C8-C9-C10 164° | 1.4 |
| 4 | C1-C2-C3-C4 2°; C2-C3-C4-C5 -170°; C3-C4-C5-O6 -5°; C3-C4-C7-C8 -142°; C7-C8-C9-C10 -173° | 3.2 |
| 5 | C1-C2-C3-C4 -2°; C2-C3-C4-C5 -67°; C3-C4-C5-O6 140°; C3-C4-C7-C8 10°; C7-C8-C9-C10 -14° | 4.5 |

## C=CC[C@H](C=O)/C=C\c1ccc(C)cc1

| conformer | shape | energy above the lowest (kJ/mol) |
| --- | --- | --- |
| 1 | C1-C2-C3-C4 120°; C2-C3-C4-C5 -63°; C3-C4-C5-O6 131°; C3-C4-C7-C8 -136°; C7-C8-C9-C10 -37° | 0.0 |
| 2 | C1-C2-C3-C4 6°; C2-C3-C4-C5 -171°; C3-C4-C5-O6 128°; C3-C4-C7-C8 -136°; C7-C8-C9-C10 140° | 1.8 |
| 3 | C1-C2-C3-C4 121°; C2-C3-C4-C5 66°; C3-C4-C5-O6 -135°; C3-C4-C7-C8 -132°; C7-C8-C9-C10 -46° | 5.5 |
| 4 | C1-C2-C3-C4 -119°; C2-C3-C4-C5 -168°; C3-C4-C5-O6 -121°; C3-C4-C7-C8 -103°; C7-C8-C9-C10 125° | 5.5 |
| 5 | C1-C2-C3-C4 -107°; C2-C3-C4-C5 76°; C3-C4-C5-O6 14°; C3-C4-C7-C8 -112°; C7-C8-C9-C10 -138° | 6.4 |

## C=CC[C@H](C=O)/C=C/c1cccs1

| conformer | shape | energy above the lowest (kJ/mol) |
| --- | --- | --- |
| 1 | C1-C2-C3-C4 -113°; C2-C3-C4-C5 -66°; C3-C4-C5-O6 -12°; C3-C4-C7-C8 -125°; C7-C8-C9-C10 -175° | 0.0 |
| 2 | C1-C2-C3-C4 3°; C2-C3-C4-C5 -169°; C3-C4-C5-O6 -5°; C3-C4-C7-C8 -137°; C7-C8-C9-C10 -174° | 3.0 |
| 3 | C1-C2-C3-C4 118°; C2-C3-C4-C5 -64°; C3-C4-C5-O6 136°; C3-C4-C7-C8 8°; C7-C8-C9-C10 177° | 3.5 |
| 4 | C1-C2-C3-C4 114°; C2-C3-C4-C5 -178°; C3-C4-C5-O6 -7°; C3-C4-C7-C8 91°; C7-C8-C9-C10 178° | 3.6 |
| 5 | C1-C2-C3-C4 -119°; C2-C3-C4-C5 -178°; C3-C4-C5-O6 108°; C3-C4-C7-C8 -131°; C7-C8-C9-C10 178° | 3.9 |